**Interaction energies (computed, isolated molecules, molecules kept rigid in the shapes that they have in contact, zero with the same shapes far apart, machine-learned potential, ±0.1 kcal/mol)**

[C-]#[N+]CC=C and acetic acid, CC(=O)O, C···H:

distance (Å)  interaction energy (kcal/mol)
1.71          -3.2
1.91          -6.8
2.11          -7.6
2.31          -7.1
2.51          -6.3
2.81          -4.9
3.11          -3.7
3.61          -2.4
4.11          -1.6
5.11          -0.8
6.11          -0.4
8.11          -0.2

formaldehyde, C=O and neopentane, CC(C)(C)C, O···C:

distance (Å)  interaction energy (kcal/mol)
3.30          -0.9
3.50          -1.4
3.70          -1.5
3.90          -1.4
4.10          -1.3
4.40          -1.0
4.70          -0.8
5.20          -0.5
5.70          -0.3
6.70          -0.1
7.70          -0.1
9.70          0.0

benzene, c1ccccc1 and formamide, NC=O, C···N:

distance (Å)  interaction energy (kcal/mol)
3.23          -2.6
3.43          -4.1
3.63          -4.5
3.83          -4.3
4.03          -3.9
4.33          -3.1
4.63          -2.5
5.13          -1.7
5.63          -1.1
6.63          -0.6
7.63          -0.3
9.63          -0.1

[O-][N+]#CCCO and acetamide, CC(N)=O, H···O:

distance (Å)  interaction energy (kcal/mol)
1.36          -5.8
1.56          -12.3
1.76          -13.8
1.96          -13.0
2.16          -11.4
2.46          -8.7
2.76          -6.4
3.26          -3.6
3.76          -1.9
4.76          -0.5
5.76          -0.1
7.76          0.0

CC(=N)C(C)C and water, O, N···H:

distance (Å)  interaction energy (kcal/mol)
1.52          -2.9
1.72          -7.2
1.92          -8.2
2.12          -7.7
2.32          -6.7
2.62          -5.1
2.92          -3.8
3.42          -2.3
3.92          -1.5
4.92          -0.7
5.92          -0.4
7.92          -0.1

COC[N+](=O)[O-] and acetamide, CC(N)=O, N···O:

distance (Å)  interaction energy (kcal/mol)
2.58          -5.3
2.78          -7.7
2.98          -8.3
3.18          -8.0
3.38          -7.2
3.68          -6.0
3.98          -4.8
4.48          -3.3
4.98          -2.3
5.98          -1.2
6.98          -0.7
8.98          -0.3